**Enthalpies of isomers (computed, gas phase, 298.15 K)**

C14H23NO2S (±0.012 eV)

isomer: ΔH relative to the lowest isomer listed (eV)
COC(=O)[C@]1(C)CS[C@H]2C[C@H]3CNCC[C@@H]3[C@H]2C1: 0.000
COC(=O)[C@]1(C)CS[C@H]2C[C@H]3CNCC[C@H]3[C@H]2C1: 0.062
COC(=O)[C@]1(C)CS[C@H]2C[C@@H]3CNCC[C@@H]3[C@H]2C1: 0.138
COC(=O)[C@]1(C)CS[C@H]2C[C@H]3CNCC[C@@H]3[C@@H]2C1: 0.210

C10H8F3N (±0.03 eV)

N#Cc1ccc(CCC(F)(F)F)cc1: 0.000
N=C/C=C/c1ccc(C(F)(F)F)cc1: 0.792
C=C/C=N\c1ccc(C(F)(F)F)cc1: 1.089
C=C(/C=C/c1ccncc1)C(F)(F)F: 1.152
Nc1ccc(C#CCC(F)(F)F)cc1: 1.356
Nc1ccc(C=C=CC(F)(F)F)cc1: 1.435
NC=C=Cc1ccc(C(F)(F)F)cc1: 1.562
NC#CCc1ccc(C(F)(F)F)cc1: 1.807
Nc1ccc(CC#CC(F)(F)F)cc1: 1.847
FC(F)(F)C=C=CCc1ccncc1: 1.858
Nc1ccc(C2=C[C@H]2C(F)(F)F)cc1: 1.961
N[C@H]1C=C1c1ccc(C(F)(F)F)cc1: 2.336

C15H21FN6OS (±0.015 eV)

C#C[C@H]1NC[C@H]2[C@]3(CCCc4nnns4)[C@@H](NO)C[C@@H](F)[C@]23[C@H]1N: 0.000
C#C[C@H]1NC[C@H]2[C@]3(CCCc4nnns4)[C@H](NO)C[C@@H](F)[C@]23[C@@H]1N: 0.172

C8H4F6O2 (±0.03 eV)

FC(F)(F)Oc1ccc(OC(F)(F)F)cc1: 0.000
FC(F)(F)Oc1ccccc1OC(F)(F)F: 0.083

C6H15NSi (±0.008 eV)

CC(C)(C)[N@]1C[C@H]1[SiH3]: 0.000
CC(C)(C)[N@]1C[C@@H]1[SiH3]: 0.166

C6H15N3O (±0.02 eV)

CC(C)CNC(=O)NCN: 0.000
CCCNC(=O)NCCN: 0.158
CCNC(=O)NCN(C)C: 0.467
CN(C)[C@H](CN)CC(N)=O: 0.723
CC(=O)NCNCN(C)C: 0.897